Bond dissociation enthalpies (computed, gas phase, 298.15 K, ±0.4 kcal/mol):

CCCOCOCF:

bond,radicals formed,bond dissociation enthalpy (kcal/mol)
C-C,[CH3] + [CH2]COCOCF,90.6
C-C,[CH2]C + [CH2]OCOCF,87.6
C-O,[CH2]CC + [O]COCF,85.6
C-O,CCC[O] + [CH2]OCF,90.2
C-O,[CH2]OCCC + [O]CF,86.7
C-O,CCCOC[O] + [CH2]F,93.1
C-F,[CH2]OCOCCC + [F],116.1
C-H,[CH2]CCOCOCF + [H],101.9
C-H,C[CH]COCOCF + [H],99.9
C-H,CC[CH]OCOCF + [H],96.4
C-H,CCCO[CH]OCF + [H],98.2
C-H,CCCOCO[CH]F + [H],100.4

COCOCBr:

bond,radicals formed,bond dissociation enthalpy (kcal/mol)
C-O,[CH3] + [O]COCBr,83.1
C-O,C[O] + [CH2]OCBr,90.2
C-O,[CH2]OC + [O]CBr,88.8
C-O,COC[O] + [CH2]Br,86.0
C-Br,[CH2]OCOC + [Br],69.4
C-H,[CH2]OCOCBr + [H],97.5
C-H,CO[CH]OCBr + [H],98.4
C-H,COCO[CH]Br + [H],98.2